## Calculated electron affinities of radicals (isolated molecules, 298.15 K, from a machine-learned potential, ±0.4 kcal/mol)

{"radical": "CC1CCCC1[NH]", "anion": "CC1CCCC1[NH-]", "electron_affinity_kcal_per_mol": 20.5}